Calculated forces (eV/Å, ±0.009) and positions (Å), a distorted molecule. Atoms in the order of the SMILES, hydrogens last

C[C@@H](CB(O)O)OC(=O)C[S@@](C)=O

Energy above the relaxed shape: 4.222 eV

Forces:
C1 2.031 -0.130 7.964
C2 4.353 -0.249 1.044
C3 0.003 -3.622 -3.782
B4 -1.373 0.406 1.592
O5 0.699 1.907 -1.285
O6 -1.251 3.223 1.674
O7 -11.300 -5.453 -1.610
C8 4.940 1.223 0.153
O9 4.516 1.322 4.564
C10 4.959 1.010 -3.114
S11 -3.799 3.670 -3.770
C12 1.032 -8.124 0.126
O13 0.994 -5.839 0.706
H14 0.265 0.036 -2.000
H15 0.975 0.639 -0.642
H16 -4.773 1.937 -2.990
H17 -1.145 1.034 -0.958
H18 -0.010 0.719 -0.298
H19 0.062 -0.591 1.385
H20 0.112 -1.110 -0.009
H21 0.920 -2.401 -1.421
H22 -1.197 0.197 1.232
H23 -0.198 1.740 0.255
H24 -1.208 1.127 -0.633
H25 0.562 0.970 2.166
H26 -0.170 6.359 -0.348

Positions:
C1 -1.281 1.253 2.192
C2 -0.738 0.063 1.651
C3 -1.757 -0.936 1.404
B4 -1.104 -2.450 0.833
O5 -0.310 -2.685 -0.207
O6 -1.463 -3.586 1.531
O7 -0.058 0.621 0.426
C8 1.031 1.070 0.394
O9 1.685 1.151 1.348
C10 1.499 1.350 -0.913
S11 0.680 0.589 -2.162
C12 1.645 1.174 -3.638
O13 0.905 -0.789 -2.060
H14 -1.616 1.025 3.308
H15 -0.627 2.049 2.456
H16 -2.093 1.568 1.777
H17 0.110 -0.392 2.289
H18 -2.303 -1.252 2.301
H19 -2.382 -0.545 0.535
H20 -0.073 -1.846 -0.677
H21 -1.257 -4.361 1.099
H22 2.593 1.074 -1.135
H23 1.481 2.355 -1.225
H24 2.682 0.735 -3.413
H25 1.234 0.669 -4.614
H26 1.513 2.124 -3.614

Bond to hydrogen, length, relaxed length, force on H away from its neighbour:
C1–H14 1.187 1.087 -1.962
C1–H15 1.063 1.088 0.918
C1–H16 0.965 1.090 5.936
C2–H17 1.155 1.089 -1.778
C3–H18 1.097 1.091 -0.446
C3–H19 1.140 1.095 -1.293
O5–H20 0.990 0.969 -0.909
O6–H21 0.911 0.959 2.925
C10–H22 1.150 1.089 -1.424
C10–H23 1.052 1.091 1.589
C12–H24 1.148 1.088 -1.646
C12–H25 1.173 1.086 -2.416
C12–H26 0.959 1.089 6.311